**Enthalpies of isomers (computed, gas phase, 298.15 K)**

C5H9F2NO (±0.8 kJ/mol):

{"isomer": "C/N=C(/CC(F)F)OC", "enthalpy_above_the_lowest_of_these_kj_per_mol": 17}
{"isomer": "C/N=C(\\CC(F)F)OC", "enthalpy_above_the_lowest_of_these_kj_per_mol": 0}

C7H9N3O (±2 kJ/mol):

{"isomer": "CN(C)c1cc(CC#N)on1", "enthalpy_above_the_lowest_of_these_kj_per_mol": 275}
{"isomer": "CN(C)c1cc(CC#N)no1", "enthalpy_above_the_lowest_of_these_kj_per_mol": 269}
{"isomer": "COCc1cc(CC#N)[nH]n1", "enthalpy_above_the_lowest_of_these_kj_per_mol": 211}
{"isomer": "CN(C)c1ccnc(C=O)n1", "enthalpy_above_the_lowest_of_these_kj_per_mol": 134}
{"isomer": "C=Cc1cc(NC(C)=O)[nH]n1", "enthalpy_above_the_lowest_of_these_kj_per_mol": 120}
{"isomer": "C=CCc1cc(C(N)=O)n[nH]1", "enthalpy_above_the_lowest_of_these_kj_per_mol": 110}
{"isomer": "C=C(C)c1cc(C(N)=O)[nH]n1", "enthalpy_above_the_lowest_of_these_kj_per_mol": 93}
{"isomer": "CC(=O)Nc1ccnc(C)n1", "enthalpy_above_the_lowest_of_these_kj_per_mol": 0}

C9H11NO2 (±0.9 kJ/mol):

{"isomer": "C=CC[C@@H]1C=C[C@@H]([N+](=O)[O-])C=C1", "enthalpy_above_the_lowest_of_these_kj_per_mol": 1}
{"isomer": "C=CC[C@@H]1C=C[C@H]([N+](=O)[O-])C=C1", "enthalpy_above_the_lowest_of_these_kj_per_mol": 0}

C10H6F3N5O3 (±4 kJ/mol):

{"isomer": "O=[N+]([O-])c1cc(Cc2cnncn2)c(OC(F)(F)F)cn1", "enthalpy_above_the_lowest_of_these_kj_per_mol": 474}
{"isomer": "O=C(Nc1cccc(OC(F)(F)F)n1)Oc1ncncn1", "enthalpy_above_the_lowest_of_these_kj_per_mol": 0}

C11H8F3NOS (±3 kJ/mol):

{"isomer": "N#CCOC(=S)Cc1ccc(C(F)(F)F)cc1", "enthalpy_above_the_lowest_of_these_kj_per_mol": 63}
{"isomer": "Nc1ccc(-c2ccc(OC(F)(F)F)s2)cc1", "enthalpy_above_the_lowest_of_these_kj_per_mol": 2}
{"isomer": "N#CCSC(=O)Cc1ccc(C(F)(F)F)cc1", "enthalpy_above_the_lowest_of_these_kj_per_mol": 0}

C14H20ClN5O4 (±1.4 kJ/mol):

{"isomer": "CN[C@H](O)[C@]1(Cl)CNC[C@]1(C)NC(=O)Nc1cccnc1C(=O)O", "enthalpy_above_the_lowest_of_these_kj_per_mol": 29}
{"isomer": "CN[C@H](O)[C@]1(Cl)CNC[C@@]1(C)NC(=O)Nc1cccnc1C(=O)O", "enthalpy_above_the_lowest_of_these_kj_per_mol": 24}
{"isomer": "CN[C@H](O)[C@@]1(Cl)CNC[C@@]1(C)NC(=O)Nc1cccnc1C(=O)O", "enthalpy_above_the_lowest_of_these_kj_per_mol": 13}
{"isomer": "CN[C@H](O)[C@@]1(Cl)CNC[C@]1(C)NC(=O)Nc1cccnc1C(=O)O", "enthalpy_above_the_lowest_of_these_kj_per_mol": 0}